Electron affinities of radicals, calculated (gas phase, 298.15 K, ±0.5 kcal/mol)

radical: anion | electron affinity (kcal/mol)
- C#Cc1nn(C)nc1[S]: C#Cc1nn(C)nc1[S-] | 59.5
- [C]#Cc1nn[nH]c1OCCC(C)(C)C: [C-]#Cc1nn[nH]c1OCCC(C)(C)C | 74.1
- C#CC1=C(OCCC(C)(C)C)[N]N=N1: C#Cc1nn[n-]c1OCCC(C)(C)C | 75.5
- [C]#Cc1nn(C)nc1S: [C-]#Cc1nn(C)nc1S | 80.0
- [C]#Cc1nnc(C(F)(F)F)[nH]1: [C-]#Cc1nnc(C(F)(F)F)[nH]1 | 93.7
- C#CC1=NN=C(C(F)(F)F)[N]1: C#Cc1nnc(C(F)(F)F)[n-]1 | 96.9